Electron affinities of radicals (calculated, isolated molecules, 298.15 K, ±0.5 kcal/mol):

radical	anion	electron affinity (kcal/mol)
[CH2]C(=O)OCN=C=O	[CH2-]C(=O)OCN=C=O	51.2